Molecules relaxed and distorted: calculated positions (Å); atoms in the order of the SMILES, hydrogens last

CC(=O)C/C=C(/C(F)F)C1CC1

Relaxed:
24
positions
C -2.728 2.166 0.811
C -1.277 1.844 1.057
O -0.432 2.705 1.152
C -0.937 0.368 1.179
C 0.529 0.100 1.171
C 1.174 -0.698 0.315
C 2.638 -0.905 0.542
F 3.381 -0.444 -0.503
F 2.912 -2.237 0.642
C 0.548 -1.458 -0.801
C -0.335 -0.770 -1.809
C 1.021 -1.263 -2.219
H -2.899 3.229 0.936
H -2.986 1.874 -0.208
H -3.369 1.595 1.483
H -1.458 -0.187 0.400
H -1.368 0.034 2.130
H 1.103 0.604 1.940
H 2.999 -0.416 1.446
H 0.277 -2.475 -0.552
H -1.207 -1.298 -2.165
H -0.452 0.300 -1.713
H 1.787 -0.526 -2.391
H 1.077 -2.141 -2.843

0.653 eV higher:
24
positions
C -2.728 2.166 0.811
C -1.277 1.844 1.057
O -0.432 2.705 1.152
C -0.937 0.368 1.179
C 0.529 0.100 1.171
C 1.174 -0.698 0.315
C 2.682 -0.846 0.650
F 3.381 -0.444 -0.503
F 2.912 -2.237 0.642
C 0.548 -1.458 -0.801
C -0.335 -0.770 -1.809
C 1.021 -1.263 -2.219
H -2.899 3.229 0.936
H -2.986 1.874 -0.208
H -3.369 1.595 1.483
H -1.458 -0.187 0.400
H -1.368 0.034 2.130
H 1.103 0.604 1.940
H 2.999 -0.416 1.446
H 0.277 -2.475 -0.552
H -1.207 -1.298 -2.165
H -0.452 0.300 -1.713
H 1.787 -0.526 -2.391
H 1.077 -2.141 -2.843

C/C([SiH3])=C/C1CC1

0.294 eV higher:
19
positions
C -1.871 -1.639 -0.837
C -0.721 -0.867 -0.183
Si -0.840 -0.713 1.687
C 0.244 -0.363 -0.905
C 1.342 0.427 -0.344
C 1.592 1.864 -0.828
C 1.177 1.602 0.615
H -1.688 -1.680 -1.928
H -2.822 -1.201 -0.695
H -1.873 -2.634 -0.516
H 0.486 -0.712 2.341
H -1.642 -1.861 2.170
H -1.553 0.491 2.106
H 0.269 -0.558 -1.956
H 2.295 -0.103 -0.203
H 2.611 2.195 -1.061
H 0.867 2.244 -1.529
H 0.155 1.822 0.802
H 1.896 1.792 1.345

Relaxed:
19
positions
C -1.842 -1.645 -0.863
C -0.743 -0.872 -0.177
Si -0.854 -0.720 1.683
C 0.270 -0.364 -0.893
C 1.406 0.435 -0.364
C 1.599 1.844 -0.859
C 1.178 1.598 0.562
H -1.688 -1.674 -1.941
H -2.818 -1.192 -0.672
H -1.895 -2.669 -0.492
H 0.469 -0.730 2.333
H -1.633 -1.876 2.175
H -1.575 0.507 2.086
H 0.288 -0.546 -1.967
H 2.323 -0.119 -0.203
H 2.608 2.184 -1.041
H 0.853 2.233 -1.536
H 0.157 1.840 0.818
H 1.897 1.770 1.348